Reaction thermochemistry (calculated, gas phase, 298.15 K, ±0.7 kcal/mol)

reaction	reaction enthalpy (kcal/mol)	Gibbs energy of reaction (kcal/mol)
COC(O)C(=O)OCC(C)=O + methane, C → CC(=O)COC=O + COC(C)O	4.8	2.3
COC(O)C(=O)OCC(C)=O + chlorine, ClCl → COC(O)C(=O)OC(Cl)C(C)=O + hydrogen chloride, Cl	-25.6	-25.1
COC(O)C(=O)OCC(C)C → COC(=O)C(=O)OCC(C)C + hydrogen, [H][H]	9.1	0.1
COC(O)C(=O)OCC(C)C + chlorine, ClCl → COC(O)C(=O)OCC(C)CCl + hydrogen chloride, Cl	-27.6	-26.7
COC(O)C(=O)OCC(F)(F)F → COC(=O)C(=O)OCC(F)(F)F + hydrogen, [H][H]	9.3	0.6
COC(O)C(=O)OCC(F)(F)F + chlorine, ClCl → COC(O)(Cl)C(=O)OCC(F)(F)F + hydrogen chloride, Cl	-30.8	-29.8
COC(O)C(=O)OCC(N)=O + methane, C → CC(=O)OCC(N)=O + COCO	4.4	0.7
COC(O)C(=O)OCC(N)=O + water, O → COC(O)C(=O)O + NC(=O)CO	3.6	1.3
COC(O)C(=O)OCC1CC1 + hydrogen, [H][H] → CCCCOC(=O)C(O)OC	-36.0	-28.3
COC(O)C(=O)OCC1CC1 + methane, C → COC(C)O + O=COCC1CC1	4.6	2.5
COC(O)C(=O)OCCO → COC(O)C(=O)OCC=O + hydrogen, [H][H]	20.7	12.2
COC(O)C(=O)OCCO + chlorine, ClCl → COC(O)C(=O)OCC(O)Cl + hydrogen chloride, Cl	-31.6	-30.8
COC(O)C(=O)OCCc1ccccc1 + water, O → COC(O)C(=O)O + (2-hydroxyethyl)benzene, OCCc1ccccc1	4.9	2.5
COC(O)C(=O)OCCc1ccccc1 + methane, C → CC(=O)OCCc1ccccc1 + COCO	3.7	0.1
COC(O)C(=O)OCCl + methane, C → CC(=O)OCCl + COCO	3.7	0.6
COC(O)C(=O)OCCl + methane, C → COC(C)O + O=COCCl	5.8	3.5